Computed forces (±0.2 kcal/mol/Å), one bond to hydrogen stretched or pressed. Atoms in the order of the SMILES, hydrogens last

molecule	bond	relaxed length (Å)	length (Å)	force on H, away from its neighbour (kcal/mol/Å)	energy above the relaxed shape (kcal/mol)
COC[C@@H](O)[C@H](O)CC(C)C	C10–H24	1.089	1.198	-60.3	3.6
C/N=C(/CS)CC(=O)O	S5–H15	1.339	1.473	-57.5	4.4